Isomers of C9H10N2O3, calculated (gas phase, 298.15 K, machine-learned potential, ±3 kJ/mol):

isomer	enthalpy above the lowest of these (kJ/mol)
NC(=O)[C@H](O)NC(=O)c1ccccc1	0.0
CC(=O)NN(C(=O)O)c1ccccc1	101.2
O=C(Cc1ccccc1)NC[N+](=O)[O-]	323.6
Cc1cccc(NC(=O)C[N+](=O)[O-])c1	328.6
CNC(=O)Cc1ccc([N+](=O)[O-])cc1	333.2
N[C@H](C=O)Cc1ccc([N+](=O)[O-])cc1	402.4
N[C@H](O)/C=C/c1ccc([N+](=O)[O-])cc1	417.7
CO[C@H]1N[C@@H]1c1ccc([N+](=O)[O-])cc1	519.8